**Conformers (computed, isolated molecules, atoms numbered as in the SMILES, hydrogens last, ±0.1 kcal/mol)**

**CS(=O)(=O)/C(=C\c1ncsn1)[C@H]1CC[C@@H](NNCN2CCCS2)C1**

| conformer | shape | ΔE (kcal/mol) |
| --- | --- | --- |
| 1 | C1-S2-C5-C6 -88°; C5-C6-C7-N8 46°; S2-C5-C12-C13 171°; C14-C15-N16-N17 -65°; C15-N16-N17-C18 -160° | 0.00 |
| 2 | C1-S2-C5-C6 -85°; C5-C6-C7-N8 -125°; S2-C5-C12-C13 162°; C14-C15-N16-N17 -74°; C15-N16-N17-C18 -152° | 0.60 |
| 3 | C1-S2-C5-C6 -87°; C5-C6-C7-N8 -128°; S2-C5-C12-C13 170°; C14-C15-N16-N17 -58°; C15-N16-N17-C18 149° | 0.76 |
| 4 | C1-S2-C5-C6 -86°; C5-C6-C7-N8 -129°; S2-C5-C12-C13 174°; C14-C15-N16-N17 66°; C15-N16-N17-C18 -163° | 0.94 |
| 5 | C1-S2-C5-C6 -87°; C5-C6-C7-N8 -128°; S2-C5-C12-C13 170°; C14-C15-N16-N17 60°; C15-N16-N17-C18 -100° | 1.50 |

**CS(=O)(=O)/C(=N/C1CCC1)SC1(C#N)CC1**

| conformer | shape | ΔE (kcal/mol) |
| --- | --- | --- |
| 1 | C1-S2-C5-N6 13°; C5-N6-C7-C8 -114°; S2-C5-S11-C12 -117°; C5-S11-C12-C13 -101° | 0.00 |
| 2 | C1-S2-C5-N6 -2°; C5-N6-C7-C8 -176°; S2-C5-S11-C12 -35°; C5-S11-C12-C13 -73° | 0.60 |
| 3 | C1-S2-C5-N6 -13°; C5-N6-C7-C8 -55°; S2-C5-S11-C12 117°; C5-S11-C12-C13 101° | 1.00 |
| 4 | C1-S2-C5-N6 1°; C5-N6-C7-C8 -167°; S2-C5-S11-C12 -39°; C5-S11-C12-C13 -71° | 1.25 |
| 5 | C1-S2-C5-N6 8°; C5-N6-C7-C8 -178°; S2-C5-S11-C12 -45°; C5-S11-C12-C13 -69° | 2.38 |